Enthalpies of isomers, calculated (isolated molecules, 298.15 K)

C10H19NO4S (±3 kJ/mol)

isomer: ΔH relative to the lowest isomer listed (kJ/mol)
CC(C)(CS(C)(=O)=O)[C@@H]1CCO[C@H]1C(N)=O: 0.0
COC(=O)[C@@H]1C[C@H](S(C)(=O)=O)CC[C@H]1CN: 3.4
CO[C@@H]1CC[C@H](S(C)(=O)=O)C[C@@H]1NC(C)=O: 6.3
COC(=O)[C@@]1(C)C[C@](N)(OC)[C@H](CO)CS1: 34.5
O=S(=O)(N[C@@H]1CCCCO1)[C@@H]1CCCCO1: 83.6
CO[C@@]1(S(C)(=O)=O)C[C@@H]2CCOCC[C@H]2N1: 128.6

C7H8O3 (±0.8 kJ/mol)

C#C/C=C/[C@@H](O)OC(C)=O: 0.0
C#C/C=C\[C@@H](O)OC(C)=O: 1.4